## Calculated bond strengths (gas phase, 298.15 K, machine-learned potential, ±1.9 kJ/mol)

### C=CC1(CO)CC1

bond: radicals formed | bond dissociation enthalpy (kJ/mol)
C-C: [CH]=C (vinyl radical) + OC[C]1CC1 | 454.9
C-C: C=C[C]1CC1 + [CH2]O | 346.4
C-O: [CH2]C1(C=C)CC1 + [OH] (hydroxyl radical) | 386.4
C-H: [CH]=CC1(CO)CC1 + [H] (hydrogen atom) | 463.8
C-H: C=[C]C1(CO)CC1 + [H] (hydrogen atom) | 443.9
C-H: C=CC1([CH]O)CC1 + [H] (hydrogen atom) | 391.8
O-H: C=CC1(C[O])CC1 + [H] (hydrogen atom) | 441.7
C-H: C=CC1(CO)[CH]C1 + [H] (hydrogen atom) | 452.6

### C=CC1(NO)CC1Br

C-C: [CH]=C (vinyl radical) + ON[C]1CC1Br | 429.5
C-N: C=C[C]1CC1Br + [NH]O | 275.8
N-O: C=CC1([NH])CC1Br + [OH] (hydroxyl radical) | 249.9
C-Br: C=CC1(NO)[CH]C1 + [Br] (bromine atom) | 326.8
C-H: [CH]=CC1(NO)CC1Br + [H] (hydrogen atom) | 463.2
C-H: C=[C]C1(NO)CC1Br + [H] (hydrogen atom) | 455.5
N-H: C=CC1([N]O)CC1Br + [H] (hydrogen atom) | 341.5
O-H: C=CC1(N[O])CC1Br + [H] (hydrogen atom) | 318.4
C-H: C=CC1(NO)[CH]C1Br + [H] (hydrogen atom) | 456.9
C-H: C=CC1(NO)C[C]1Br + [H] (hydrogen atom) | 443.2